**Tautomeric equilibria (calculated, gas phase, 298.15 K, from a machine-learned potential, ±2 kJ/mol)**

tautomer A	tautomer B	ΔH (A to B) (kJ/mol)	ΔG (A to B) (kJ/mol)
NCc1ccc2nc(CO)[nH]c2c1	NCc1ccc2[nH]c(CO)nc2c1	0.5	-0.4